Geometry, calculated (isolated molecules, Å, at the energy minimum)

29
C11H12F3NO2
N 1.5316 0.0627 1.2058
H 0.9873 -0.1437 0.3861
H -1.7427 0.7169 -4.2567
C -0.7132 2.0474 -0.5741
H -3.3825 0.6548 -3.6223
H -2.4078 -0.8093 -3.6703
H -1.7942 -0.7237 1.0274
C -1.8562 0.5679 -2.1160
F 1.2488 -2.6409 0.2666
H -0.9905 2.4533 -2.6586
F 1.9419 -4.0502 1.7468
C -0.3861 1.4532 1.8522
H 3.3014 -0.7739 0.5419
C -2.0707 -0.3150 -1.0583
C 0.9706 0.8437 2.1815
H 3.2887 -0.1505 2.2214
C -1.6183 -0.0207 0.2225
H -2.5975 -1.2431 -1.2383
C -2.3726 0.2640 -3.4934
C 2.2525 -2.9372 1.1118
C -0.9308 1.1650 0.4832
O 1.5173 1.0558 3.2432
C -1.1709 1.7534 -1.8529
F 3.3220 -3.1774 0.3418
H -1.0638 1.0891 2.6251
H -0.2786 2.5255 2.0131
O 2.4707 -1.9751 2.0102
H -0.1785 2.9713 -0.3942
C 2.7224 -0.6634 1.4544
SMILES: Cc1ccc(CC(=O)NCOC(F)(F)F)cc1

28
C11H12F3NO
H -1.9621 -0.4083 -2.2978
C 1.3797 -3.6498 -1.9794
C -1.2429 -0.9125 -1.6642
O -1.0093 1.2224 2.8009
C -1.1303 -0.5491 -0.3277
C 0.2457 3.1014 2.0380
F 2.3590 3.9922 1.5595
H 1.4710 -4.4951 -1.2989
H -0.2555 4.0357 1.7896
H 2.3828 -3.2594 -2.1545
H -0.7265 2.2433 -0.1531
H -0.1149 -0.9513 1.5204
F 1.2568 3.1788 -0.1013
N -1.1638 1.7328 0.5946
C 0.5912 -2.2215 -0.0591
C -1.9634 0.5665 0.2464
C -0.4433 -1.9218 -2.1960
H 1.3022 -2.7341 0.5763
H -0.5461 -2.1928 -3.2388
C 0.4883 -2.5857 -1.4046
C -0.2044 -1.2197 0.4755
H -2.4587 0.2509 1.1618
H -2.7245 0.8726 -0.4700
F 2.1310 1.8591 1.3613
H 0.9933 -4.0151 -2.9288
H 0.5336 3.1186 3.0843
C -0.6933 1.9153 1.8513
C 1.5039 3.0265 1.2145
SMILES: Cc1ccc(CNC(=O)CC(F)(F)F)cc1

25
C10H12ClNO
Cl -0.9987 4.4685 0.4592
H 0.6512 4.5157 2.1347
H -1.3741 2.1501 0.9943
H 2.1865 -1.5162 -1.3535
H -2.4327 -1.1492 0.3367
C 0.9101 -0.6712 0.1407
H 1.7130 -0.1537 0.6503
H -0.4656 -3.2267 -3.3876
C -0.3936 -0.5565 0.6292
H 0.9569 -3.8730 -2.5748
O 1.5234 2.0143 2.1985
H 1.0959 -2.4230 -3.5588
H -1.6665 0.0844 2.2288
H 0.0592 0.1363 2.6092
C 0.4907 3.8985 1.2568
H -1.9595 -2.5059 -1.6653
C 0.4472 -2.9529 -2.8625
N -0.6250 1.7280 1.5160
C 0.4985 2.4435 1.6936
C 0.1458 -2.1095 -1.6562
H 1.3118 4.0440 0.5631
C -1.1497 -1.9929 -1.1629
C -1.4171 -1.2249 -0.0319
C 1.1711 -1.4359 -0.9863
C -0.6788 0.3083 1.8286
SMILES: Cc1ccc(CNC(=O)CCl)cc1

16
C5H5F3N2O
H -1.1813 1.6398 -2.0472
F 1.2153 -2.5085 0.0587
O -1.8416 0.8993 0.4307
C 0.1545 -0.8262 1.3152
H 0.9898 -0.7862 2.0111
H -0.7756 -0.6334 1.8431
C 0.8706 1.9280 -1.7406
H 1.1719 0.2309 -0.2156
F -0.9282 -2.3837 -0.0892
F -0.0165 -3.1228 1.7218
H -0.7820 2.9008 -0.8938
C -0.4994 1.9096 -1.2424
N 0.2984 0.1574 0.2779
C -0.7495 0.9346 -0.0928
C 0.0986 -2.2244 0.7428
N 1.9750 1.8847 -2.0797
SMILES: N#CCC(=O)NCC(F)(F)F

20
C7H10N2O
H -1.2137 -0.6410 -1.1109
C 3.3333 0.5354 -0.6307
H -1.4319 0.0831 2.5705
C -1.4463 0.7813 0.4617
N 0.5968 0.2841 -0.8249
H 1.1309 1.1329 -0.8992
N 3.7089 1.6239 -0.7354
C 1.2407 -0.8683 -0.5585
C -1.5860 -0.2404 1.5527
H 3.0798 -1.2482 0.4375
H -1.2093 1.7916 0.7689
H -3.4708 0.9321 1.3642
C -0.8559 0.3543 -0.8524
C -2.8066 0.2673 0.8347
H -3.2911 -0.4030 0.1399
C 2.7698 -0.8038 -0.5058
H -1.2493 -1.2411 1.3272
H -1.1449 1.0392 -1.6493
O 0.6961 -1.9422 -0.3842
H 3.1495 -1.4371 -1.3058
SMILES: N#CCC(=O)NCC1CC1

26
C11H12N2O
C 0.9678 -1.1385 -1.3824
H 1.4164 -1.6769 0.6410
O 3.3043 0.0895 -0.5016
H -1.7136 1.1712 2.7035
H 1.8912 -1.5701 -1.7622
H -3.9194 0.4524 1.8416
C -1.9216 -1.6099 0.0409
N 0.1575 3.5300 -0.9766
C 1.1741 3.0129 -0.7872
C -3.0856 -1.0171 0.5153
H 0.3493 0.1040 1.8654
C -3.0154 -0.0112 1.4737
H 0.1804 -1.2894 -2.1191
H 0.4600 -2.8697 -0.2328
C 0.5874 -1.8006 -0.0555
N 1.1732 0.2915 -1.2471
H -4.0461 -1.3402 0.1390
C -1.7765 0.3920 1.9573
C -0.6144 -0.2065 1.4809
H 0.3777 0.9045 -1.3069
C 2.3327 0.7744 -0.7610
C -0.6712 -1.2117 0.5163
H -1.9828 -2.3947 -0.7031
C 2.4195 2.2890 -0.5607
H 2.7664 2.4623 0.4559
H 3.1887 2.6626 -1.2346
SMILES: N#CCC(=O)NCCc1ccccc1